Computed electron affinities of radicals (isolated molecules, 298.15 K, from a machine-learned potential, ±2 kJ/mol):

radical	anion	electron affinity (kJ/mol)
CC(COC(F)(F)F)OC(=O)[CH]c1ccccc1	CC(COC(F)(F)F)OC(=O)[CH-]c1ccccc1	220.9
CS(=O)C(=S)[CH]C#N	CS(=O)C(=S)[CH-]C#N	343.8